Calculated electron affinities of radicals (gas phase, 298.15 K, from a machine-learned potential, ±1.8 kJ/mol):

| radical | anion | electron affinity (kJ/mol) |
| --- | --- | --- |
| CC(=O)[CH]C=CN | CC(=O)[CH-]C=CN | 136 |
| CC(=O)CC=C[NH] | CC(=O)CC=C[NH-] | 156 |
| [CH2]C(=O)CC=CN | [CH2-]C(=O)CC=CN | 207 |